# Tautomers (calculated, gas phase, 298.15 K, from a machine-learned potential, ±0.3 kcal/mol)

tautomer A,tautomer B,ΔH (A to B) (kcal/mol),ΔG (A to B) (kcal/mol),B at equilibrium (%)
C=CC(N)=CCCl,C=CC(=N)CCCl,-0.9,-0.9,83